Geometry, calculated (gas phase, Å, at the energy minimum)

22
C10H8N2OS
H 1.844 0.491 -1.715
C -2.254 1.401 0.226
S 1.365 -0.506 -2.468
N -1.778 4.744 1.146
H 0.650 2.319 1.732
C -0.075 1.680 1.249
C 2.255 -1.838 -1.619
C -1.559 3.615 1.004
C -0.761 -0.489 0.450
H -3.195 1.824 -0.093
H 2.024 -2.741 -2.181
C 0.191 0.332 1.063
H -2.732 -0.589 -0.396
H -1.453 -2.534 0.224
C -1.989 0.051 0.059
H 3.325 -1.658 -1.631
C -1.291 2.218 0.821
C -0.549 -1.928 0.204
C 1.801 -1.993 -0.185
N 0.530 -2.547 -0.058
O 2.530 -1.766 0.754
H 1.122 -0.087 1.412

Structure: N#Cc1ccc(/C=N\C(=O)CS)cc1